# Computed acidities (gas phase, 298.15 K, ±2 kJ/mol)

## CCOC(=O)C(N)c1ccccc1

ion formed	atom	deprotonation enthalpy (kJ/mol)
CCOC(=O)[C-](N)c1ccccc1	C	1485.4
CCOC(=O)C([NH-])c1ccccc1	N	1593.0

## OC1COC(C(F)(F)F)C1

ion formed	atom	deprotonation enthalpy (kJ/mol)
[O-]C1COC(C(F)(F)F)C1	O	1512.4

## NC(=O)C1CC(C(F)(F)F)OC1=O

ion formed	atom	deprotonation enthalpy (kJ/mol)
NC(=O)[C-]1CC(C(F)(F)F)OC1=O	C	1396.3
[NH-]C(=O)C1CC(C(F)(F)F)OC1=O	N	1445.6

## FC(F)(F)c1c[nH]c(C(F)(F)F)n1

ion formed	atom	deprotonation enthalpy (kJ/mol)
FC(F)(F)c1c[n-]c(C(F)(F)F)n1	N	1346.5

## NCc1ccc(Cc2ccccc2)s1

ion formed	atom	deprotonation enthalpy (kJ/mol)
[NH-]Cc1ccc(Cc2ccccc2)s1	N	1625.1

## CC(C)(C)CC(=O)CC(F)(F)F

ion formed	atom	deprotonation enthalpy (kJ/mol)
CC(C)(C)CC(=O)[CH-]C(F)(F)F	C	1450.1
CC(C)(C)[CH-]C(=O)CC(F)(F)F	C	1476.6